# Computed enthalpies of homolysis of O=C1CC1CF (gas phase, 298.15 K, some bonds left out, ±0.4 kcal/mol)

bond: radicals formed; enthalpy of homolysis (kcal/mol)
- C-F: [CH2]C1CC1=O + fluorine atom, [F]; 109.0
- C-H: O=C1CC1[CH]F + hydrogen atom, [H]; 97.8